**Electron affinities of radicals (calculated, isolated molecules, 298.15 K, from a machine-learned potential, ±2 kJ/mol)**

radical	anion	electron affinity (kJ/mol)
[CH2]C(=O)NCCCCCc1ccccc1	[CH2-]C(=O)NCCCCCc1ccccc1	166.6
[CH2]C(=O)NCCCCC=O	[CH2-]C(=O)NCCCCC=O	167.3
[CH2]C(=O)NCCCCCl	[CH2-]C(=O)NCCCCCl	173.1
[CH2]C(=O)NCCCCF	[CH2-]C(=O)NCCCCF	175.3
CC(=O)NCCC[CH]C=O	CC(=O)NCCC[CH-]C=O	235.8
CC(=O)[N]CCCCCc1ccccc1	CC(=O)[N-]CCCCCc1ccccc1	271.7
CC(=O)[N]CCCCCl	CC(=O)[N-]CCCCCl	280.6
CC(=O)[N]CCCCC=O	CC(=O)[N-]CCCCC=O	287.4